Conformers (computed, isolated molecules, atoms numbered as in the SMILES, hydrogens last, machine-learned potential, ±0.1 kcal/mol)

CN(C)/C=C/C=C\C=C/C#N:

conformer: shape, ΔE (kcal/mol)
1: C1-N2-C4-C5 8°; C4-C5-C6-C7 -180°; C6-C7-C8-C9 -179°, 0.00
2: C1-N2-C4-C5 5°; C4-C5-C6-C7 -36°; C6-C7-C8-C9 171°, 3.12
3: C1-N2-C4-C5 -10°; C4-C5-C6-C7 -176°; C6-C7-C8-C9 40°, 3.45
4: C1-N2-C4-C5 -155°; C4-C5-C6-C7 -38°; C6-C7-C8-C9 170°, 3.96

CN(C)/C=C/C=C\C=C\C#N:

1: C1-N2-C4-C5 155°; C4-C5-C6-C7 -179°; C6-C7-C8-C9 -179°, 0.00
2: C1-N2-C4-C5 5°; C4-C5-C6-C7 -36°; C6-C7-C8-C9 172°, 3.15
3: C1-N2-C4-C5 8°; C4-C5-C6-C7 179°; C6-C7-C8-C9 -30°, 3.40
4: C1-N2-C4-C5 -157°; C4-C5-C6-C7 -37°; C6-C7-C8-C9 169°, 3.76

CC(=O)COC(=O)[C@H](N)C(C)(C)C:

1: C1-C2-C4-O5 171°; C2-C4-O5-C6 -71°; C4-O5-C6-O7 -6°; O5-C6-C8-N9 -138°; C6-C8-N9-H20 -47°, 0.00
2: C1-C2-C4-O5 170°; C2-C4-O5-C6 -73°; C4-O5-C6-O7 -4°; O5-C6-C8-N9 39°; C6-C8-N9-H20 65°, 0.66
3: C1-C2-C4-O5 -7°; C2-C4-O5-C6 -78°; C4-O5-C6-O7 5°; O5-C6-C8-N9 -139°; C6-C8-N9-H20 -45°, 0.78
4: C1-C2-C4-O5 -21°; C2-C4-O5-C6 165°; C4-O5-C6-O7 3°; O5-C6-C8-N9 -141°; C6-C8-N9-H20 -44°, 1.25
5: C1-C2-C4-O5 14°; C2-C4-O5-C6 75°; C4-O5-C6-O7 -9°; O5-C6-C8-N9 -144°; C6-C8-N9-H20 72°, 1.60

CS(=O)(=O)c1nc(SCc2cccc(/C=N\O)c2)ns1:

1: C1-S2-C5-N6 -18°; N6-C7-S8-C9 39°; C7-S8-C9-C10 72°; S8-C9-C10-C11 86°; C13-C14-C15-N16 -160°; hydrogen bond O17-H···O3 2.12 Å, 0.00
2: C1-S2-C5-N6 67°; N6-C7-S8-C9 -1°; C7-S8-C9-C10 -70°; S8-C9-C10-C11 -58°; C13-C14-C15-N16 164°, 0.47
3: C1-S2-C5-N6 67°; N6-C7-S8-C9 1°; C7-S8-C9-C10 -73°; S8-C9-C10-C11 -61°; C13-C14-C15-N16 168°, 0.49
4: C1-S2-C5-N6 47°; N6-C7-S8-C9 41°; C7-S8-C9-C10 73°; S8-C9-C10-C11 83°; C13-C14-C15-N16 -168°; hydrogen bond O17-H···O4 2.15 Å, 0.83
5: C1-S2-C5-N6 72°; N6-C7-S8-C9 -4°; C7-S8-C9-C10 -67°; S8-C9-C10-C11 -57°; C13-C14-C15-N16 13°, 1.94

COc1nnccc1[C@H](O)Sc1nnco1:

1: C1-O2-C3-N4 0°; C7-C8-C9-O10 20°; C8-C9-O10-H23 174°; C8-C9-S11-C12 -178°; C9-S11-C12-N13 -11°; hydrogen bond O10-H···N13 2.00 Å, 0.00
2: C1-O2-C3-N4 1°; C7-C8-C9-O10 17°; C8-C9-O10-H23 -67°; C8-C9-S11-C12 74°; C9-S11-C12-N13 16°; hydrogen bond O10-H···N13 1.93 Å, 0.74
3: C1-O2-C3-N4 -2°; C7-C8-C9-O10 -134°; C8-C9-O10-H23 -44°; C8-C9-S11-C12 -79°; C9-S11-C12-N13 -3°, 2.86
4: C1-O2-C3-N4 -3°; C7-C8-C9-O10 -133°; C8-C9-O10-H23 -45°; C8-C9-S11-C12 -78°; C9-S11-C12-N13 -6°, 2.86
5: C1-O2-C3-N4 1°; C7-C8-C9-O10 -120°; C8-C9-O10-H23 169°; C8-C9-S11-C12 -172°; C9-S11-C12-N13 -11°; hydrogen bond O10-H···N13 2.05 Å, 3.74

ON[C@H]1CS[C@H](F)S1:

1: H9-O1-N2-C3 126°; O1-N2-C3-C4 56°, 0.00
2: H9-O1-N2-C3 -122°; O1-N2-C3-C4 -177°, 0.51
3: H9-O1-N2-C3 58°; O1-N2-C3-C4 -174°, 1.12
4: H9-O1-N2-C3 -128°; O1-N2-C3-C4 80°, 1.75
5: H9-O1-N2-C3 124°; O1-N2-C3-C4 60°, 4.17